Calculated heats of reaction (isolated molecules, 298.15 K, machine-learned potential, ±3 kJ/mol)

{"reaction": "NC1CN(Cl)C(=O)C1Cl + Cl = NC1CC(=O)N(Cl)C1 + ClCl", "type": "reverse of the chlorination of a saturated carbon", "delta_h_kj_per_mol": 114.3}
{"reaction": "COc1ccc(C2OC2(Cl)SC)cc1 + Cl = COc1ccc(C2OC2SC)cc1 + ClCl", "type": "reverse of the chlorination of a saturated carbon", "delta_h_kj_per_mol": 121.9}